Bonds broken and formed, calculated (isolated molecules, 298.15 K, bond dissociation enthalpies in kcal/mol, machine-learned potential, ±0.5 kcal/mol)

CSCNCC(=O)O + Cl -> O=C(O)CNCSCCl + [H][H]
Broken: C-H in CSCNCC(=O)O 95.4, Cl-H in Cl 103.0
Formed: C-Cl in O=C(O)CNCSCCl 74.4, H-H in [H][H] 104.1
ΔH = 198.4 - 178.5 = 19.9 kcal/mol

CC(O)C(O)C(N)=O + CCl -> C + CC(O)(Cl)C(O)C(N)=O
Broken: H-C in CC(O)C(O)C(N)=O 94.7, C-Cl in CCl 83.6
Formed: H-C in C 104.7, C-Cl in CC(O)(Cl)C(O)C(N)=O 86.2
ΔH = 178.3 - 190.9 = -12.6 kcal/mol

CC1CCSC1 + OO -> CC1CSCC1O + O
Broken: C-H in CC1CCSC1 98.7, O-O in OO 50.1
Formed: C-O in CC1CSCC1O 95.7, H-O in O 118.6
ΔH = 148.8 - 214.3 = -65.5 kcal/mol

OB(O)c1cccnc1 + ClCl -> OB(O)c1ccc(Cl)nc1 + Cl
Broken: C-H in OB(O)c1cccnc1 107.2, Cl-Cl in ClCl 57.8
Formed: C-Cl in OB(O)c1ccc(Cl)nc1 92.9, H-Cl in Cl 103.0
ΔH = 165.0 - 195.9 = -30.9 kcal/mol

NC(=O)O + CCl -> COC(N)=O + Cl
Broken: O-H in NC(=O)O 109.9, C-Cl in CCl 83.6
Formed: O-C in COC(N)=O 87.2, H-Cl in Cl 103.0
ΔH = 193.5 - 190.2 = 3.3 kcal/mol